Calculated conformers (isolated molecules, atoms numbered as in the SMILES, hydrogens last, machine-learned potential, ±0.4 kJ/mol)

NS(=O)(=O)[C@H](/C=N/O)Oc1ccccc1:

conformer: shape | ΔE (kJ/mol)
1: H16-N1-S2-O3 -175°; N1-S2-C5-C6 172°; S2-C5-C6-N7 117°; C6-N7-O8-H20 179°; S2-C5-O9-C10 -157° | 0.0
2: H16-N1-S2-O3 10°; N1-S2-C5-C6 179°; S2-C5-C6-N7 117°; C6-N7-O8-H20 179°; S2-C5-O9-C10 -154° | 1.1
3: H16-N1-S2-O3 179°; N1-S2-C5-C6 71°; S2-C5-C6-N7 -109°; C6-N7-O8-H20 178°; S2-C5-O9-C10 -112° | 2.0
4: H16-N1-S2-O3 -134°; N1-S2-C5-C6 -65°; S2-C5-C6-N7 117°; C6-N7-O8-H20 -178°; S2-C5-O9-C10 -155° | 4.9
5: H16-N1-S2-O3 -133°; N1-S2-C5-C6 -71°; S2-C5-C6-N7 116°; C6-N7-O8-H20 -179°; S2-C5-O9-C10 -103° | 6.1

NS(=O)(=O)[C@H](/C=N\O)Oc1ccccc1:

1: H16-N1-S2-O3 -42°; N1-S2-C5-C6 173°; S2-C5-C6-N7 111°; C6-N7-O8-H20 -179°; S2-C5-O9-C10 -163° | 0.0
2: H16-N1-S2-O3 12°; N1-S2-C5-C6 179°; S2-C5-C6-N7 110°; C6-N7-O8-H20 -179°; S2-C5-O9-C10 -163° | 1.5
3: H16-N1-S2-O3 -15°; N1-S2-C5-C6 62°; S2-C5-C6-N7 107°; C6-N7-O8-H20 -179°; S2-C5-O9-C10 -158° | 1.9
4: H16-N1-S2-O3 -133°; N1-S2-C5-C6 -63°; S2-C5-C6-N7 111°; C6-N7-O8-H20 178°; S2-C5-O9-C10 -160° | 4.3
5: H16-N1-S2-O3 -178°; N1-S2-C5-C6 173°; S2-C5-C6-N7 111°; C6-N7-O8-H20 -179°; S2-C5-O9-C10 -100° | 6.3

NS(=O)(=O)[C@H](/C=N\O)S(=O)(=O)c1nnoc1O:

1: H18-N1-S2-O3 -106°; N1-S2-C5-C6 -166°; S2-C5-C6-N7 134°; C6-N7-O8-H22 179°; S2-C5-S9-O10 -158°; hydrogen bond N1-H···O11 2.24 Å; hydrogen bond O17-H···O3 1.80 Å | 0.0
2: H18-N1-S2-O3 -113°; N1-S2-C5-C6 -163°; S2-C5-C6-N7 128°; C6-N7-O8-H22 180°; S2-C5-S9-O10 -34°; hydrogen bond O17-H···O10 1.93 Å | 0.3
3: H18-N1-S2-O3 174°; N1-S2-C5-C6 180°; S2-C5-C6-N7 -84°; C6-N7-O8-H22 175°; S2-C5-S9-O10 154°; hydrogen bond N1-H···N13 2.19 Å; hydrogen bond O17-H···O10 1.96 Å | 9.6
4: H18-N1-S2-O3 -113°; N1-S2-C5-C6 -148°; S2-C5-C6-N7 -44°; C6-N7-O8-H22 176°; S2-C5-S9-O10 -164°; hydrogen bond O17-H···O11 2.02 Å | 10.7

NS(=O)(=O)[C@](C=O)(CC[C@H]1CCOC1)c1cc(S)cc2c[nH]cc12:

1: H25-N1-S2-O3 -1°; N1-S2-C5-C6 59°; S2-C5-C6-O7 -122°; S2-C5-C8-C9 -83°; C5-C8-C9-C10 -179° | 0.0
2: H25-N1-S2-O3 24°; N1-S2-C5-C6 -71°; S2-C5-C6-O7 -121°; S2-C5-C8-C9 -174°; C5-C8-C9-C10 -179° | 2.4
3: H25-N1-S2-O3 -170°; N1-S2-C5-C6 59°; S2-C5-C6-O7 -35°; S2-C5-C8-C9 -174°; C5-C8-C9-C10 -178°; hydrogen bond N1-H···O7 2.17 Å | 2.8
4: H25-N1-S2-O3 -1°; N1-S2-C5-C6 54°; S2-C5-C6-O7 -117°; S2-C5-C8-C9 -174°; C5-C8-C9-C10 -179° | 3.8
5: H25-N1-S2-O3 -101°; N1-S2-C5-C6 -74°; S2-C5-C6-O7 -133°; S2-C5-C8-C9 51°; C5-C8-C9-C10 172° | 6.7

NS(=O)(=O)[C@H](CCO)C[C@@]1([N+](=O)[O-])SCCCS[C@H]1F:

1: H21-N1-S2-O3 -132°; N1-S2-C5-C6 174°; S2-C5-C6-C7 53°; C5-C6-C7-O8 51°; C6-C7-O8-H28 -86°; hydrogen bond O8-H···O4 2.07 Å | 0.0
2: H21-N1-S2-O3 -121°; N1-S2-C5-C6 -62°; S2-C5-C6-C7 143°; C5-C6-C7-O8 -58°; C6-C7-O8-H28 -57° | 0.9
3: H21-N1-S2-O3 -135°; N1-S2-C5-C6 -172°; S2-C5-C6-C7 149°; C5-C6-C7-O8 -61°; C6-C7-O8-H28 170° | 1.5
4: H21-N1-S2-O3 -135°; N1-S2-C5-C6 -176°; S2-C5-C6-C7 74°; C5-C6-C7-O8 162°; C6-C7-O8-H28 166° | 2.0
5: H21-N1-S2-O3 -117°; N1-S2-C5-C6 -75°; S2-C5-C6-C7 68°; C5-C6-C7-O8 57°; C6-C7-O8-H28 -173° | 4.5

NS(=O)(=O)[C@H](CCO)C[C@@]1([N+](=O)[O-])SCCCS[C@@H]1F:

1: H21-N1-S2-O3 31°; N1-S2-C5-C6 47°; S2-C5-C6-C7 56°; C5-C6-C7-O8 -78°; C6-C7-O8-H28 93°; hydrogen bond N1-H···O8 2.19 Å; hydrogen bond O8-H···O3 1.97 Å | 0.0
2: H21-N1-S2-O3 -34°; N1-S2-C5-C6 78°; S2-C5-C6-C7 -66°; C5-C6-C7-O8 69°; C6-C7-O8-H28 41°; hydrogen bond N1-H···O8 1.96 Å | 14.3
3: H21-N1-S2-O3 -135°; N1-S2-C5-C6 174°; S2-C5-C6-C7 56°; C5-C6-C7-O8 48°; C6-C7-O8-H28 -86°; hydrogen bond O8-H···O4 2.11 Å | 14.7
4: H21-N1-S2-O3 -138°; N1-S2-C5-C6 -180°; S2-C5-C6-C7 69°; C5-C6-C7-O8 -89°; C6-C7-O8-H28 72°; hydrogen bond O8-H···O4 1.95 Å | 20.2
5: H21-N1-S2-O3 -132°; N1-S2-C5-C6 -55°; S2-C5-C6-C7 -62°; C5-C6-C7-O8 -157°; C6-C7-O8-H28 78° | 22.1